**Computed electron affinities of radicals (isolated molecules, 298.15 K, machine-learned potential, ±0.03 eV)**

radical: anion | electron affinity (eV)
C=Cc1cccc2c1[N]C(C(C)C)=C2: C=Cc1cccc2cc(C(C)C)[n-]c12 | 2.583
C=Cc1cccc2c1[N]C(C1CC1)=C2: C=Cc1cccc2cc(C3CC3)[n-]c12 | 2.571